**Reaction energies, calculated (isolated molecules, 298.15 K, ±0.02 eV)**

{"reaction": "O=[N+]([O-])C1CSCS1 + hydrogen peroxide (OO) → O=[N+]([O-])C1CSCS1=O + water (O)", "type": "oxidation of the sulfur atom with hydrogen peroxide", "delta_h_ev": -2.117, "gibbs_energy_of_reaction_ev": -2.052}
{"reaction": "O=[N+]([O-])C1CSCS1 + chlorine (ClCl) → O=[N+]([O-])C1(Cl)CSCS1 + hydrogen chloride (Cl)", "type": "chlorination of a saturated carbon", "delta_h_ev": -0.992, "gibbs_energy_of_reaction_ev": -0.963}
{"reaction": "O=[N+]([O-])C1CSCS1 + hydrogen peroxide (OO) → O=[N+]([O-])C1CS(=O)CS1 + water (O)", "type": "oxidation of the sulfur atom with hydrogen peroxide", "delta_h_ev": -2.219, "gibbs_energy_of_reaction_ev": -2.154}
{"reaction": "O=[N+]([O-])C1CSCS1 + chlorine (ClCl) → O=[N+]([O-])C1SCSC1Cl + hydrogen chloride (Cl)", "type": "chlorination of a saturated carbon", "delta_h_ev": -1.142, "gibbs_energy_of_reaction_ev": -1.126}
{"reaction": "O=[N+]([O-])C1CSCS1 + 3 hydrogen ([H][H]) → NC1CSCS1 + 2 water (O)", "type": "reduction of the nitro group with hydrogen", "delta_h_ev": -4.768, "gibbs_energy_of_reaction_ev": -4.622}
{"reaction": "C1=CC(C2CC2)CCC1 + chlorine (ClCl) → ClC1CCC=CC1C1CC1 + hydrogen chloride (Cl)", "type": "chlorination of a saturated carbon", "delta_h_ev": -1.373, "gibbs_energy_of_reaction_ev": -1.344}
{"reaction": "C1=CC(C2CC2)CCC1 + hydrogen chloride (Cl) → ClC1CCCCC1C1CC1", "type": "addition of hydrogen chloride to the C=C bond", "delta_h_ev": -0.718, "gibbs_energy_of_reaction_ev": -0.228}
{"reaction": "C1=CC(C2CC2)CCC1 + hydrogen ([H][H]) → CCCC1C=CCCC1", "type": "opening of the three-membered ring with hydrogen", "delta_h_ev": -1.537, "gibbs_energy_of_reaction_ev": -1.206}
{"reaction": "C1=CC(C2CC2)CCC1 + hydrogen ([H][H]) → cyclopropylcyclohexane (C1CCC(C2CC2)CC1)", "type": "hydrogenation of the C=C bond", "delta_h_ev": -1.242, "gibbs_energy_of_reaction_ev": -0.848}
{"reaction": "C1=CC(C2CC2)CCC1 + hydrogen chloride (Cl) → ClC1CCCC(C2CC2)C1", "type": "addition of hydrogen chloride to the C=C bond", "delta_h_ev": -0.739, "gibbs_energy_of_reaction_ev": -0.262}
{"reaction": "C1=CC(C2CC2)CCC1 + water (O) → OC1CCCCC1C1CC1", "type": "addition of water to the C=C bond", "delta_h_ev": -0.506, "gibbs_energy_of_reaction_ev": 0.009}
{"reaction": "C1=CC(C2CC2)CCC1 + hydrogen bromide (Br) → BrC1CCCC(C2CC2)C1", "type": "addition of hydrogen bromide to the C=C bond", "delta_h_ev": -0.823, "gibbs_energy_of_reaction_ev": -0.346}
{"reaction": "C1=CC(C2CC2)CCC1 + hydrogen ([H][H]) → CC(C)C1C=CCCC1", "type": "opening of the three-membered ring with hydrogen", "delta_h_ev": -1.571, "gibbs_energy_of_reaction_ev": -1.221}
{"reaction": "C=Cc1ccc(S)[nH]1 + chlorine (ClCl) → C=Cc1cc(Cl)c(S)[nH]1 + hydrogen chloride (Cl)", "type": "chlorination of the aromatic ring", "delta_h_ev": -1.171, "gibbs_energy_of_reaction_ev": -1.159}
{"reaction": "C=Cc1ccc(S)[nH]1 + 1,3-butadiene (C=CC=C) → Sc1ccc(C2CC=CCC2)[nH]1", "type": "Diels-Alder reaction with 1,3-butadiene", "delta_h_ev": -1.599, "gibbs_energy_of_reaction_ev": -0.938}
{"reaction": "C=Cc1ccc(S)[nH]1 + hydrogen bromide (Br) → CC(Br)c1ccc(S)[nH]1", "type": "addition of hydrogen bromide to the C=C bond", "delta_h_ev": -0.672, "gibbs_energy_of_reaction_ev": -0.206}
{"reaction": "C=Cc1ccc(S)[nH]1 + hydrogen bromide (Br) → Sc1ccc(CCBr)[nH]1", "type": "addition of hydrogen bromide to the C=C bond", "delta_h_ev": -0.613, "gibbs_energy_of_reaction_ev": -0.142}
{"reaction": "C=Cc1ccc(S)[nH]1 + water (O) → OCCc1ccc(S)[nH]1", "type": "addition of water to the C=C bond", "delta_h_ev": -0.319, "gibbs_energy_of_reaction_ev": 0.170}
{"reaction": "C=Cc1ccc(S)[nH]1 + nitric acid (O[N+](=O)[O-]) → C=Cc1[nH]c(S)cc1[N+](=O)[O-] + water (O)", "type": "nitration of the aromatic ring with nitric acid", "delta_h_ev": -1.275, "gibbs_energy_of_reaction_ev": -1.219}
{"reaction": "C=Cc1ccc(S)[nH]1 + nitric acid (O[N+](=O)[O-]) → C=Cc1cc([N+](=O)[O-])c(S)[nH]1 + water (O)", "type": "nitration of the aromatic ring with nitric acid", "delta_h_ev": -1.322, "gibbs_energy_of_reaction_ev": -1.249}
{"reaction": "C=Cc1ccc(S)[nH]1 + chlorine (ClCl) → C=Cc1[nH]c(S)cc1Cl + hydrogen chloride (Cl)", "type": "chlorination of the aromatic ring", "delta_h_ev": -1.196, "gibbs_energy_of_reaction_ev": -1.181}
{"reaction": "O=C1CCCCC1S + methanol (CO) → COC1(O)CCCCC1S", "type": "addition of methanol to the carbonyl group", "delta_h_ev": -0.587, "gibbs_energy_of_reaction_ev": 0.015}
{"reaction": "O=C1CCCCC1S + methylamine (CN) → CN=C1CCCCC1S + water (O)", "type": "imine formation with methylamine", "delta_h_ev": -0.037, "gibbs_energy_of_reaction_ev": 0.010}
{"reaction": "O=C1CCCCC1S + chlorine (ClCl) → O=C1CC(Cl)CCC1S + hydrogen chloride (Cl)", "type": "chlorination of a saturated carbon", "delta_h_ev": -1.334, "gibbs_energy_of_reaction_ev": -1.304}
{"reaction": "O=C1CCCCC1S + water (O) → OC1(O)CCCCC1S", "type": "hydration of the carbonyl group", "delta_h_ev": -0.442, "gibbs_energy_of_reaction_ev": 0.096}
{"reaction": "O=C1CCCCC1S + chlorine (ClCl) → O=C1CCCC(Cl)C1S + hydrogen chloride (Cl)", "type": "chlorination of a saturated carbon", "delta_h_ev": -1.290, "gibbs_energy_of_reaction_ev": -1.256}
{"reaction": "O=C1CCCCC1S + hydroxylamine (NO) → ON=C1CCCCC1S + water (O)", "type": "oxime formation", "delta_h_ev": -0.477, "gibbs_energy_of_reaction_ev": -0.408}
{"reaction": "O=C1CCCCC1S + hydrogen ([H][H]) → OC1CCCCC1S", "type": "hydrogenation of the C=O bond", "delta_h_ev": -0.787, "gibbs_energy_of_reaction_ev": -0.382}
{"reaction": "O=C1CCCCC1S + hydrogen cyanide (C#N) → N#CC1(O)CCCCC1S", "type": "addition of hydrogen cyanide to the carbonyl group", "delta_h_ev": -0.688, "gibbs_energy_of_reaction_ev": -0.165}
{"reaction": "O=C(CO)NC[N+](=O)[O-] → O=CC(=O)NC[N+](=O)[O-] + hydrogen ([H][H])", "type": "loss of hydrogen from the alcohol", "delta_h_ev": 0.952, "gibbs_energy_of_reaction_ev": 0.578}
{"reaction": "O=C(CO)NC[N+](=O)[O-] + methane (C) → CC(=O)NC[N+](=O)[O-] + methanol (CO)", "type": "exchange of groups with methane", "delta_h_ev": 0.234, "gibbs_energy_of_reaction_ev": 0.119}
{"reaction": "O=C(CO)NC[N+](=O)[O-] + 3 hydrogen ([H][H]) → NCNC(=O)CO + 2 water (O)", "type": "reduction of the nitro group with hydrogen", "delta_h_ev": -4.642, "gibbs_energy_of_reaction_ev": -4.500}
{"reaction": "O=C(CO)NC[N+](=O)[O-] + chlorine (ClCl) → O=C(NC[N+](=O)[O-])C(O)Cl + hydrogen chloride (Cl)", "type": "chlorination of a saturated carbon", "delta_h_ev": -1.323, "gibbs_energy_of_reaction_ev": -1.278}
{"reaction": "O=C(CO)NC[N+](=O)[O-] + methane (C) → ethanol (CCO) + O=CNC[N+](=O)[O-]", "type": "exchange of groups with methane", "delta_h_ev": 0.421, "gibbs_energy_of_reaction_ev": 0.325}
{"reaction": "O=C(CO)NC[N+](=O)[O-] + water (O) → NC[N+](=O)[O-] + O=C(O)CO", "type": "hydrolysis of the C(=O)-N bond", "delta_h_ev": 0.178, "gibbs_energy_of_reaction_ev": 0.116}
{"reaction": "O=C(CO)NC[N+](=O)[O-] + chlorine (ClCl) → O=C(CO)NC(Cl)[N+](=O)[O-] + hydrogen chloride (Cl)", "type": "chlorination of a saturated carbon", "delta_h_ev": -1.010, "gibbs_energy_of_reaction_ev": -0.990}
{"reaction": "OCCC=NCCO + chlorine (ClCl) → OCCC=NC(Cl)CO + hydrogen chloride (Cl)", "type": "chlorination of a saturated carbon", "delta_h_ev": -1.265, "gibbs_energy_of_reaction_ev": -1.259}
{"reaction": "OCCC=NCCO + methane (C) → ethanol (CCO) + CN=CCCO", "type": "exchange of groups with methane", "delta_h_ev": 0.224, "gibbs_energy_of_reaction_ev": 0.128}
{"reaction": "OCCC=NCCO → C=CN=CCCO + water (O)", "type": "loss of water", "delta_h_ev": 0.274, "gibbs_energy_of_reaction_ev": -0.206}
{"reaction": "OCCC=NCCO → O=CCC=NCCO + hydrogen ([H][H])", "type": "loss of hydrogen from the alcohol", "delta_h_ev": 0.888, "gibbs_energy_of_reaction_ev": 0.487}
{"reaction": "OCCC=NCCO + methane (C) → CC=NCCO + ethanol (CCO)", "type": "exchange of groups with methane", "delta_h_ev": 0.205, "gibbs_energy_of_reaction_ev": 0.087}
{"reaction": "OCCC=NCCO + chlorine (ClCl) → OCCN=CC(Cl)CO + hydrogen chloride (Cl)", "type": "chlorination of a saturated carbon", "delta_h_ev": -1.222, "gibbs_energy_of_reaction_ev": -1.204}
{"reaction": "OCCC=NCCO → O=CCN=CCCO + hydrogen ([H][H])", "type": "loss of hydrogen from the alcohol", "delta_h_ev": 0.869, "gibbs_energy_of_reaction_ev": 0.469}
{"reaction": "OCCC=NCCO → C=CC=NCCO + water (O)", "type": "loss of water", "delta_h_ev": 0.352, "gibbs_energy_of_reaction_ev": -0.143}
{"reaction": "C1CC2COCC12 + hydrogen ([H][H]) → CCC1CCOC1", "type": "opening of the four-membered ring with hydrogen", "delta_h_ev": -1.370, "gibbs_energy_of_reaction_ev": -1.077}
{"reaction": "C1CC2COCC12 + hydrogen ([H][H]) → CC1COCC1C", "type": "opening of the four-membered ring with hydrogen", "delta_h_ev": -1.468, "gibbs_energy_of_reaction_ev": -1.145}
{"reaction": "C1CC2COCC12 + chlorine (ClCl) → ClC1OCC2CCC21 + hydrogen chloride (Cl)", "type": "chlorination of a saturated carbon", "delta_h_ev": -1.528, "gibbs_energy_of_reaction_ev": -1.504}
{"reaction": "C1CC2COCC12 + chlorine (ClCl) → ClC1CC2COCC12 + hydrogen chloride (Cl)", "type": "chlorination of a saturated carbon", "delta_h_ev": -1.374, "gibbs_energy_of_reaction_ev": -1.337}
{"reaction": "COCC(N)CO + chlorine (ClCl) → COCC(N)C(O)Cl + hydrogen chloride (Cl)", "type": "chlorination of a saturated carbon", "delta_h_ev": -1.531, "gibbs_energy_of_reaction_ev": -1.502}
{"reaction": "COCC(N)CO + methane (C) → CCOC + ethanolamine (NCCO)", "type": "exchange of groups with methane", "delta_h_ev": 0.267, "gibbs_energy_of_reaction_ev": 0.166}
{"reaction": "COCC(N)CO → C=C(N)COC + water (O)", "type": "loss of water", "delta_h_ev": 0.202, "gibbs_energy_of_reaction_ev": -0.283}
{"reaction": "COCC(N)CO → COCC(N)C=O + hydrogen ([H][H])", "type": "loss of hydrogen from the alcohol", "delta_h_ev": 0.847, "gibbs_energy_of_reaction_ev": 0.445}
{"reaction": "COCC(N)CO + chlorine (ClCl) → COC(Cl)C(N)CO + hydrogen chloride (Cl)", "type": "chlorination of a saturated carbon", "delta_h_ev": -1.493, "gibbs_energy_of_reaction_ev": -1.466}
{"reaction": "COCC(N)CO + methane (C) → ethanol (CCO) + COCCN", "type": "exchange of groups with methane", "delta_h_ev": 0.338, "gibbs_energy_of_reaction_ev": 0.223}
{"reaction": "OC(S)OC(F)(F)F → O=C(S)OC(F)(F)F + hydrogen ([H][H])", "type": "loss of hydrogen from the alcohol", "delta_h_ev": 0.266, "gibbs_energy_of_reaction_ev": -0.101}
{"reaction": "OC(S)OC(F)(F)F + chlorine (ClCl) → OC(S)(Cl)OC(F)(F)F + hydrogen chloride (Cl)", "type": "chlorination of a saturated carbon", "delta_h_ev": -1.022, "gibbs_energy_of_reaction_ev": -0.975}
{"reaction": "O=[N+]([O-])CNCBr + chlorine (ClCl) → O=[N+]([O-])CNC(Cl)Br + hydrogen chloride (Cl)", "type": "chlorination of a saturated carbon", "delta_h_ev": -1.122, "gibbs_energy_of_reaction_ev": -1.082}
{"reaction": "O=[N+]([O-])CNCBr + chlorine (ClCl) → O=[N+]([O-])C(Cl)NCBr + hydrogen chloride (Cl)", "type": "chlorination of a saturated carbon", "delta_h_ev": -1.112, "gibbs_energy_of_reaction_ev": -1.075}
{"reaction": "O=[N+]([O-])CNCBr + 3 hydrogen ([H][H]) → NCNCBr + 2 water (O)", "type": "reduction of the nitro group with hydrogen", "delta_h_ev": -4.658, "gibbs_energy_of_reaction_ev": -4.508}
{"reaction": "O=[N+]([O-])CNCBr + ammonia (N) → NCNC[N+](=O)[O-] + hydrogen bromide (Br)", "type": "exchange of bromine for amino", "delta_h_ev": 0.073, "gibbs_energy_of_reaction_ev": 0.105}
{"reaction": "O=[N+]([O-])CNCBr + hydrogen chloride (Cl) → O=[N+]([O-])CNCCl + hydrogen bromide (Br)", "type": "exchange of bromine for chlorine", "delta_h_ev": 0.053, "gibbs_energy_of_reaction_ev": 0.058}
{"reaction": "O=C(O)NBr + methylamine (CN) → CNC(=O)NBr + water (O)", "type": "condensation of the acid with methylamine", "delta_h_ev": -0.375, "gibbs_energy_of_reaction_ev": -0.362}
{"reaction": "O=C(O)NBr + methanol (CO) → COC(=O)NBr + water (O)", "type": "esterification with methanol", "delta_h_ev": -0.221, "gibbs_energy_of_reaction_ev": -0.175}
{"reaction": "O=C(O)NBr + water (O) → NBr + O=C(O)O", "type": "hydrolysis of the C(=O)-N bond", "delta_h_ev": -0.027, "gibbs_energy_of_reaction_ev": -0.051}
{"reaction": "CC(CS)N=[N+]=[N-] + hydrogen ([H][H]) → CC(N)CS + nitrogen (N#N)", "type": "reduction of the azide with hydrogen", "delta_h_ev": -3.324, "gibbs_energy_of_reaction_ev": -3.395}
{"reaction": "CC(CS)N=[N+]=[N-] + chlorine (ClCl) → CC(N=[N+]=[N-])C(S)Cl + hydrogen chloride (Cl)", "type": "chlorination of a saturated carbon", "delta_h_ev": -1.184, "gibbs_energy_of_reaction_ev": -1.145}
{"reaction": "CC(CS)N=[N+]=[N-] + chlorine (ClCl) → CC(Cl)(CS)N=[N+]=[N-] + hydrogen chloride (Cl)", "type": "chlorination of a saturated carbon", "delta_h_ev": -1.382, "gibbs_energy_of_reaction_ev": -1.339}
{"reaction": "CC(CS)N=[N+]=[N-] + methane (C) → ethane (CC) + [N-]=[N+]=NCCS", "type": "exchange of groups with methane", "delta_h_ev": 0.280, "gibbs_energy_of_reaction_ev": 0.235}
{"reaction": "CC(CS)N=[N+]=[N-] + acetylene (C#C) → CC(CS)n1ccnn1", "type": "addition of acetylene to the azide", "delta_h_ev": -2.868, "gibbs_energy_of_reaction_ev": -2.317}